Calculated positions (Å) and forces (kJ/mol/Å, ±0.9), a distorted molecule. Atoms in the order of the SMILES, hydrogens last

C/N=C(/CC(C)=O)c1ccc(OC)cc1

Energy above the relaxed shape: 66.0 kJ/mol

atom x y z Fx Fy Fz
C1 2.773 -0.836 -1.126 0.0 1.9 -1.3
N2 2.596 0.178 -0.103 6.3 5.8 -1.6
C3 1.461 0.373 0.447 15.4 -20.2 1.4
C4 1.378 1.546 1.415 1.3 2.2 -2.0
C5 1.250 2.849 0.636 3.8 -3.6 2.8
C6 2.532 3.454 0.141 1.8 -1.7 1.3
O7 0.166 3.347 0.421 -4.4 2.0 -1.2
C8 0.210 -0.402 0.230 -110.9 203.7 -5.1
C9 -1.013 0.384 0.076 30.8 -1083.6 -26.9
C10 -2.190 -0.455 -0.124 102.3 210.9 19.5
C11 -2.164 -1.847 -0.134 35.7 25.3 6.7
O12 -3.255 -2.635 -0.308 -0.5 5.2 -0.3
C13 -4.495 -1.982 -0.504 -4.1 1.4 -0.1
C14 -0.955 -2.519 0.057 -2.5 -0.5 -0.7
C15 0.215 -1.803 0.231 -39.7 34.4 -5.6
H16 3.447 -0.435 -1.881 0.0 -0.1 0.7
H17 3.262 -1.709 -0.693 1.1 -2.2 0.6
H18 1.846 -1.155 -1.606 -0.6 -0.4 -0.2
H19 2.299 1.560 1.994 0.5 0.0 0.4
H20 0.519 1.449 2.073 0.1 -0.1 0.8
H21 3.101 3.817 0.999 -0.4 -0.1 -0.4
H22 2.323 4.276 -0.535 -0.3 2.0 -2.0
H23 3.135 2.683 -0.339 -0.7 0.3 0.6
H24 -1.045 1.336 0.099 -22.1 630.0 15.2
H25 -3.113 0.088 -0.257 -17.2 -16.2 -3.5
H26 -4.759 -1.368 0.358 0.8 -0.1 -0.9
H27 -5.230 -2.770 -0.625 0.0 -0.4 -0.7
H28 -4.474 -1.360 -1.401 -0.2 -0.7 1.2
H29 -0.959 -3.599 0.068 0.1 -1.4 0.5
H30 1.140 -2.337 0.391 3.7 5.8 0.4

Bond to hydrogen, length, relaxed length, force on H away from its neighbour:
C1–H16 1.089 1.089 -0.5
C1–H17 1.090 1.090 2.5
C1–H18 1.092 1.092 0.7
C4–H19 1.088 1.088 0.6
C4–H20 1.086 1.086 0.4
C6–H21 1.092 1.092 -0.6
C6–H22 1.085 1.085 2.8
C6–H23 1.090 1.090 -0.9
C9–H24 0.953 1.082 630.6
C10–H25 1.079 1.079 7.0
C13–H26 1.091 1.091 -1.0
C13–H27 1.084 1.084 0.4
C13–H28 1.092 1.092 -1.4
C14–H29 1.080 1.080 1.4
C15–H30 1.080 1.080 0.4